## Reaction thermochemistry, calculated (isolated molecules, 298.15 K, ±3 kJ/mol)

{"reaction": "C=COC(C=O)C=CCF + [H][H] (hydrogen) ⇌ C=COC(C=CCF)CO", "heat_of_reaction_kj_per_mol": -86.1}
{"reaction": "CCC1CCCC(S)O1 + ClCl (chlorine) ⇌ CCC1CC(Cl)CC(S)O1 + Cl (hydrogen chloride)", "heat_of_reaction_kj_per_mol": -128.1}